Bond dissociation enthalpies (calculated, isolated molecules, 298.15 K, from a machine-learned potential, ±1.9 kJ/mol):

**O=P(O)(O)CBr**

bond	radicals formed	bond dissociation enthalpy (kJ/mol)
C-Br	[CH2]P(=O)(O)O + [Br]	280.8
C-P	O=[P](O)O + [CH2]Br	368.4
C-H	O=P(O)(O)[CH]Br + [H]	409.8
O-H	[O]P(=O)(O)CBr + [H]	484.3
O-P	O=[P](O)CBr + [OH]	509.5

**O=P(O)(O)CC(F)(F)F**

bond	radicals formed	bond dissociation enthalpy (kJ/mol)
C-P	O=[P](O)O + [CH2]C(F)(F)F	379.0
C-C	[CH2]P(=O)(O)O + F[C](F)F	405.2
C-H	O=P(O)(O)[CH]C(F)(F)F + [H]	431.6
O-H	[O]P(=O)(O)CC(F)(F)F + [H]	485.6
O-P	O=[P](O)CC(F)(F)F + [OH]	508.9
C-F	O=P(O)(O)C[C](F)F + [F]	528.1